Deprotonation enthalpies (calculated, isolated molecules, 298.15 K, ±0.02 eV)

C=C(C)CC(=O)N=[N+]=[N-]

{"ion_formed": "C=C(C)[CH-]C(=O)N=[N+]=[N-]", "atom": "C", "deprotonation_enthalpy_ev": 14.926}

CC(=O)CC(=O)N=[N+]=[N-]

{"ion_formed": "CC(=O)[CH-]C(=O)N=[N+]=[N-]", "atom": "C", "deprotonation_enthalpy_ev": 14.334}
{"ion_formed": "[CH2-]C(=O)CC(=O)N=[N+]=[N-]", "atom": "C", "deprotonation_enthalpy_ev": 15.451}

CC(=O)CCC(=O)N=[N+]=[N-]

{"ion_formed": "CC(=O)C[CH-]C(=O)N=[N+]=[N-]", "atom": "C", "deprotonation_enthalpy_ev": 15.089}
{"ion_formed": "CC(=O)[CH-]CC(=O)N=[N+]=[N-]", "atom": "C", "deprotonation_enthalpy_ev": 15.477}

CC(=O)N=[N+]=[N-]

{"ion_formed": "[CH2-]C(=O)N=[N+]=[N-]", "atom": "C", "deprotonation_enthalpy_ev": 15.498}